Computed vibrations (gas phase, harmonic):

CC(C)O[C@]1(F)C[C@](O)(F)O[C@H]1C, C8H14F2O3:

Frequencies (harmonic, cm-1): 24, 53, 72, 118, 130, 212, 219, 238, 252, 259, 268, 306, 332, 345, 388, 417, 434, 469, 497, 547, 598, 617, 680, 698, 786, 831, 851, 901, 935, 937, 953, 966, 986, 1034, 1078, 1118, 1146, 1154, 1170, 1172, 1187, 1211, 1235, 1274, 1307, 1330, 1367, 1386, 1398, 1408, 1412, 1426, 1430, 1453, 1479, 1488, 1495, 1498, 1503, 1507, 1518, 3043, 3046, 3048, 3059, 3061, 3110, 3120, 3129, 3129, 3141, 3146, 3157, 3176, 3812
Zero-point energy: 139.6 kcal/mol
Entropy at 298.15 K (vibrations below 60 cm^-1 counted as 60): 481.4 J/(mol K)
Rotational constants (GHz): 1.268, 0.544, 0.467

CC(C)O[C@]1(F)C[C@@](O)(F)O[C@H]1C, C8H14F2O3:

Frequencies (harmonic, cm-1): 22, 42, 70, 106, 130, 210, 219, 237, 251, 263, 295, 313, 326, 354, 398, 423, 434, 470, 502, 533, 602, 614, 680, 698, 786, 841, 863, 892, 936, 953, 957, 973, 983, 1059, 1073, 1129, 1139, 1150, 1170, 1172, 1186, 1212, 1253, 1264, 1295, 1325, 1367, 1384, 1397, 1408, 1413, 1425, 1431, 1441, 1476, 1488, 1495, 1498, 1503, 1507, 1518, 3039, 3043, 3046, 3047, 3060, 3107, 3120, 3128, 3129, 3140, 3149, 3157, 3175, 3806
Zero-point energy: 139.7 kcal/mol
Entropy at 298.15 K (vibrations below 60 cm^-1 counted as 60): 481.5 J/(mol K)
Rotational constants (GHz): 1.300, 0.525, 0.465

CC(C)O[C@]1(F)C[C@@](O)(F)O[C@@H]1C, C8H14F2O3:

Frequencies (harmonic, cm-1): 19, 56, 81, 116, 134, 220, 224, 233, 251, 261, 264, 312, 331, 370, 395, 406, 433, 472, 509, 551, 584, 618, 670, 679, 785, 831, 866, 903, 936, 940, 954, 966, 985, 1050, 1082, 1131, 1140, 1152, 1160, 1176, 1187, 1206, 1238, 1252, 1314, 1346, 1368, 1381, 1401, 1403, 1412, 1425, 1432, 1454, 1480, 1488, 1494, 1495, 1503, 1503, 1518, 3043, 3046, 3048, 3061, 3063, 3109, 3120, 3128, 3129, 3141, 3148, 3158, 3177, 3813
Zero-point energy: 139.7 kcal/mol
Entropy at 298.15 K (vibrations below 60 cm^-1 counted as 60): 479.5 J/(mol K)
Rotational constants (GHz): 1.271, 0.533, 0.496

CC(C)O[C@]1(S)CN[C@@H](C(F)(F)F)[C@@H](CCO)C1, C11H20F3NO2S:

Frequencies (harmonic, cm-1): 40, 56, 59, 71, 79, 89, 132, 143, 161, 191, 202, 214, 218, 239, 246, 255, 265, 300, 304, 330, 351, 374, 388, 402, 434, 453, 464, 493, 529, 544, 573, 593, 624, 684, 732, 755, 807, 848, 853, 875, 902, 922, 931, 934, 949, 958, 981, 1003, 1050, 1090, 1104, 1120, 1124, 1137, 1151, 1164, 1172, 1183, 1199, 1210, 1215, 1246, 1250, 1280, 1288, 1301, 1312, 1332, 1351, 1359, 1361, 1389, 1395, 1398, 1410, 1420, 1426, 1428, 1454, 1481, 1483, 1488, 1491, 1495, 1503, 1510, 1514, 1536, 2705, 3015, 3035, 3038, 3040, 3040, 3043, 3048, 3055, 3067, 3074, 3096, 3103, 3115, 3117, 3124, 3128, 3132, 3516, 3861
Zero-point energy: 197.5 kcal/mol
Entropy at 298.15 K (vibrations below 60 cm^-1 counted as 60): 597.1 J/(mol K)
Rotational constants (GHz): 0.551, 0.239, 0.195

CC(C)O[C@]12CC[C@H](B(O)O)N[C@H]1Cc1cnccc1C2, C15H23BN2O3:

Frequencies (harmonic, cm-1): 30, 39, 59, 67, 84, 95, 103, 140, 176, 220, 223, 230, 251, 262, 282, 289, 327, 346, 360, 400, 416, 421, 436, 449, 458, 483, 495, 512, 521, 549, 592, 621, 630, 658, 695, 734, 735, 768, 778, 803, 808, 836, 857, 870, 891, 908, 930, 932, 947, 949, 959, 978, 991, 1006, 1020, 1036, 1061, 1073, 1077, 1090, 1117, 1124, 1142, 1155, 1161, 1170, 1190, 1205, 1212, 1221, 1235, 1246, 1250, 1265, 1286, 1294, 1316, 1334, 1340, 1352, 1368, 1372, 1377, 1386, 1394, 1401, 1408, 1413, 1420, 1447, 1449, 1470, 1475, 1486, 1489, 1491, 1494, 1501, 1506, 1514, 1528, 1617, 1641, 3009, 3024, 3028, 3032, 3035, 3037, 3040, 3047, 3051, 3075, 3079, 3089, 3095, 3114, 3120, 3122, 3127, 3149, 3167, 3184, 3501, 3735, 3851
Zero-point energy: 237.2 kcal/mol
Entropy at 298.15 K (vibrations below 60 cm^-1 counted as 60): 590.5 J/(mol K)
Rotational constants (GHz): 0.437, 0.240, 0.185

CC(C)O[C@]12CC[C@H](B(O)O)N[C@@H]1Cc1cnccc1C2, C15H23BN2O3:

Frequencies (harmonic, cm-1): 42, 48, 51, 59, 94, 102, 113, 161, 187, 198, 212, 219, 235, 252, 256, 279, 303, 344, 366, 382, 402, 421, 424, 438, 462, 480, 500, 521, 528, 540, 576, 597, 624, 643, 685, 731, 734, 748, 784, 797, 826, 842, 874, 888, 893, 903, 930, 936, 945, 948, 964, 992, 1002, 1006, 1024, 1063, 1072, 1079, 1094, 1110, 1129, 1138, 1151, 1155, 1168, 1181, 1186, 1195, 1207, 1212, 1221, 1237, 1248, 1268, 1286, 1288, 1316, 1336, 1349, 1363, 1367, 1374, 1379, 1386, 1392, 1398, 1409, 1413, 1421, 1450, 1460, 1470, 1477, 1479, 1488, 1489, 1492, 1503, 1506, 1514, 1528, 1617, 1642, 2966, 3014, 3017, 3023, 3028, 3037, 3038, 3039, 3042, 3063, 3071, 3077, 3089, 3114, 3123, 3127, 3131, 3150, 3168, 3185, 3464, 3762, 3898
Zero-point energy: 237.1 kcal/mol
Entropy at 298.15 K (vibrations below 60 cm^-1 counted as 60): 592.5 J/(mol K)
Rotational constants (GHz): 0.541, 0.198, 0.167